## Calculated effects of one substituent (isolated molecules, 298.15 K, ±0.02 eV)

### Bond dissociation enthalpy

substituent	molecule	product	bond dissociation enthalpy (eV)
vinyl	C=CCC(CO)c1cccs1	[CH2]C=C + OC[CH]c1cccs1	2.669
4-methylphenyl	Cc1ccc(CC(CO)c2cccs2)cc1	[CH2]c1ccc(C)cc1 + OC[CH]c1cccs1	2.801
propynyl	CC#CCC(CO)c1cccs1	[CH2]C#CC + OC[CH]c1cccs1	2.805
mercapto	OCC(CS)c1cccs1	OC[CH]c1cccs1 + [CH2]S	3.029
methoxycarbonyl	COC(=O)CC(CO)c1cccs1	[CH2]C(=O)OC + OC[CH]c1cccs1	3.141
hydroxy	OCC(CO)c1cccs1	[CH2]O + OC[CH]c1cccs1	3.172
acetamido	CC(=O)NCC(CO)c1cccs1	[CH2]NC(C)=O + OC[CH]c1cccs1	3.242
H	CC(CO)c1cccs1	[CH3] + OC[CH]c1cccs1	3.288

### Deprotonation enthalpy

substituent	molecule	product	deprotonation enthalpy (eV)
formyl	CCNC(=O)C(N)C=O	CCNC(=O)[C-](N)C=O	14.790
carboxy	CCNC(=O)C(N)C(=O)O	CCNC(=O)[C-](N)C(=O)O	14.885
cyano	CCNC(=O)C(N)C#N	CCNC(=O)[C-](N)C#N	14.972
ethynyl	C#CC(N)C(=O)NCC	C#C[C-](N)C(=O)NCC	15.444
vinyl	C=CC(N)C(=O)NCC	C=C[C-](N)C(=O)NCC	15.559
benzyl	CCNC(=O)C(N)Cc1ccccc1	CCNC(=O)[C-](N)Cc1ccccc1	16.178
acetoxy	CCNC(=O)C(N)OC(C)=O	CCNC(=O)[C-](N)OC(C)=O	16.188
H	CCNC(=O)CN	CCNC(=O)[CH-]N	16.387

substituent	molecule	product	deprotonation enthalpy (eV)
carboxymethyl	O=C(O)CC1C=CNC=C1	O=C(O)CC1C=C[N-]C=C1	15.213
4-(trifluoromethyl)phenyl	FC(F)(F)c1ccc(C2C=CNC=C2)cc1	FC(F)(F)c1ccc(C2C=C[N-]C=C2)cc1	15.311
hydroxy	OC1C=CNC=C1	OC1C=C[N-]C=C1	15.327
4-chlorophenyl	Clc1ccc(C2C=CNC=C2)cc1	Clc1ccc(C2C=C[N-]C=C2)cc1	15.401
dimethylphosphino	CP(C)C1C=CNC=C1	CP(C)C1C=C[N-]C=C1	15.521
fluoromethyl	FCC1C=CNC=C1	FCC1C=C[N-]C=C1	15.532
oxiranyl	C1=CC(C2CO2)C=CN1	C1=CC(C2CO2)C=C[N-]1	15.541
propargyl	C#CCC1C=CNC=C1	C#CCC1C=C[N-]C=C1	15.555